Geometry, calculated (isolated molecules, Å, at the energy minimum)

23
C8H13NO
H 1.7733 1.9387 -1.1849
H 1.7656 -2.0358 -0.0938
H -2.3412 -1.4197 -1.1878
H -2.5718 0.7647 -0.2348
H -3.2439 0.7671 1.3921
C 2.0382 -0.1283 -0.7105
C 3.3073 0.0494 -0.3225
C -2.3735 0.4823 0.7991
H 3.9008 -0.7644 0.0696
C 1.2452 0.9929 -1.3165
H -1.1307 1.5573 2.3331
C -0.0888 1.4423 0.5525
H -2.0418 -2.8787 -0.0902
H 0.3634 -1.2403 -0.5208
C -2.1855 -1.0066 0.8708
N 1.3545 -1.3375 -0.6911
C -1.1615 1.2146 1.3090
O -0.0652 1.0723 -0.7598
C -2.1873 -1.8125 -0.1910
H -2.0197 -1.4250 1.8580
H 3.7751 1.0159 -0.4249
H 1.0866 0.8127 -2.3779
H 0.8010 1.9385 0.9222

Structure: C=CC/C=C\OCC(=C)N

20
C6H10O3S
C 2.2706 0.0858 -0.7770
C -2.7831 -0.2582 0.1510
C -0.2069 -0.2731 -0.7875
O -3.3339 0.1229 2.4432
H 3.2451 0.6780 1.0617
H -2.7191 -1.2265 -0.3445
H 3.0974 0.3922 -1.4177
S -1.5631 0.8316 -0.6177
C 2.3117 0.8601 0.5328
C 0.9654 0.3045 -1.5387
O -1.5549 -1.1413 2.0364
C -2.5966 -0.3950 1.6529
H 0.7930 1.3649 -1.7303
H -1.0694 -1.4503 1.2504
H -3.7517 0.1954 -0.0336
O -0.2101 -1.4037 -0.3385
H 2.3876 -0.9811 -0.5886
H 2.2300 1.9326 0.3548
H 0.9925 -0.2066 -2.5035
H 1.4953 0.5678 1.1944

Structure: CCCC(=O)SCC(=O)O

18
C8H10
C 0.9354 0.4415 4.5634
H 1.0336 -0.7968 -0.5364
H -1.0293 -0.4327 1.7336
H -1.8107 0.3017 -0.6589
H -0.4281 -1.7579 -0.3676
H -0.2928 0.3372 -4.4852
H -1.2479 -1.0556 -2.7446
C -0.2693 0.6482 -3.4510
C -0.7846 0.2550 -1.0339
C 0.9619 0.1650 3.3879
C -0.0532 -0.4463 1.2607
C 1.0248 -0.1567 2.0005
C -0.0026 -0.7651 -0.1965
C -0.7939 -0.1044 -2.4856
H 0.1941 1.6005 -3.2272
H -0.3483 1.2459 -0.8997
H 2.0077 -0.1616 1.5442
H 0.9031 0.6821 5.5964

Structure: C#C/C=C/CCC=C

18
C8H10
H 0.7423 -2.0547 -1.1542
C 0.6030 0.8420 1.9646
H -0.6231 -1.3066 0.8248
H 1.9668 -0.2252 3.1629
C -0.3030 -0.5634 0.0909
H -1.1309 0.1307 -0.0564
C 0.9107 0.1884 0.6551
C -1.4057 0.1442 -2.6086
H 0.9267 1.0248 4.0404
C 1.1943 0.5318 3.1172
C -2.1945 1.0346 -2.8196
H -0.1694 1.6041 1.9541
H 1.7483 -0.5013 0.7785
C -0.4682 -0.9102 -2.3980
H -2.8876 1.8171 -3.0033
H 1.2170 0.9418 -0.0748
C 0.0250 -1.2431 -1.1963
H -0.1517 -1.4550 -3.2773

Structure: C#C/C=C\CCC=C

23
C6H12N2O2S
H 1.4336 0.2521 1.7393
H 0.0400 -1.6026 0.7603
C -0.3308 -0.5759 0.7996
S -0.8550 -1.2162 -1.8469
C 0.5828 -2.2607 -2.0781
H 0.8893 -2.6887 -1.1251
O -1.0300 -0.4394 -3.0952
H 0.2785 -0.4998 2.8270
H -1.9099 1.0557 -0.5186
C 1.2327 0.2940 -0.9191
H -1.4052 -0.6425 0.9934
H 0.2693 -3.0509 -2.7556
C -0.1896 1.5173 2.3259
O 0.2234 2.5604 1.4738
H 0.1751 1.7801 3.3174
H 1.3819 -1.6699 -2.5198
C -0.1688 0.0298 -0.5940
H -0.9383 1.4954 -1.7552
H -0.1650 2.3917 0.6042
N -0.9444 1.2362 -0.7718
C 0.3680 0.1484 1.9522
H -1.2847 1.4645 2.3880
N 2.3473 0.4210 -1.2017

Structure: C[S@](=O)[C@](N)(C#N)CCCO

23
C8H13ClO
H -0.2751 1.5530 1.5835
C 1.5869 -0.6130 -1.1644
H -2.7274 1.3110 -2.1322
C -2.4775 1.3462 0.0209
C 2.1455 -1.9841 0.8507
H -2.4154 2.0897 0.8176
H 2.4301 -0.9102 2.6365
H -3.3558 0.7328 0.2349
H 0.9365 0.1736 -1.5322
H 3.4340 -2.4550 2.4357
C -1.2495 0.4871 0.0455
C -0.2405 0.7274 0.8853
C -2.6686 2.0408 -1.3245
H -1.8312 2.7047 -1.5361
H -1.2087 -0.3279 -0.6668
H 2.4215 -2.8486 0.2601
H -3.5845 2.6300 -1.3380
C 2.6996 -1.7690 2.0407
C 1.1291 -1.0897 0.2119
Cl 1.5201 -1.9495 -2.3430
H 2.6125 -0.2598 -1.1222
H 0.1874 -1.6363 0.1029
O 0.9310 0.0469 1.0332

Structure: C=C[C@H](CCl)O/C=C/CC